Reaction thermochemistry, computed (gas phase, 298.15 K, machine-learned potential, ±3 kJ/mol)

reaction: type; heat of reaction (kJ/mol); Gibbs energy of reaction (kJ/mol)
- FC=CC1CC1 + BrBr = FC(Br)C(Br)C1CC1: addition of bromine to the C=C bond; -112.4; -64.1
- FC=CC1CC1 + [H][H] = FCCC1CC1: hydrogenation of the C=C bond; -118.2; -81.6
- FC=CC1CC1 + C=CC=C = FC1CC=CCC1C1CC1: Diels-Alder reaction with 1,3-butadiene; -175.9; -113.2
- FC=CC1CC1 + [H][H] = CCCC=CF: opening of the three-membered ring with hydrogen; -148.5; -116.9
- FC=CC1CC1 + C = C=CF + CC1CC1: exchange of groups with methane; 21.8; 15.2
- FC=CC1CC1 + O = OC(F)CC1CC1: addition of water to the C=C bond; -79.4; -30.0
- FC=CC1CC1 + Br = FCC(Br)C1CC1: addition of hydrogen bromide to the C=C bond; -68.8; -23.6
- FC=CC1CC1 + Br = FC(Br)CC1CC1: addition of hydrogen bromide to the C=C bond; -69.6; -24.6
- c1nc2nnncc2o1 + ClCl = Clc1nc2nnncc2o1 + Cl: chlorination of the aromatic ring; -106.4; -104.3
- c1nc2nnncc2o1 + O[N+](=O)[O-] = O=[N+]([O-])c1nnnc2ncoc12 + O: nitration of the aromatic ring with nitric acid; -82.9; -77.9
- c1nc2nnncc2o1 + O[N+](=O)[O-] = O=[N+]([O-])c1nc2nnncc2o1 + O: nitration of the aromatic ring with nitric acid; -60.5; -55.8
- c1nc2nnncc2o1 + ClCl = Clc1nnnc2ncoc12 + Cl: chlorination of the aromatic ring; -115.6; -113.8
- OCC1NC1C(F)F + C = CC1NC1C(F)F + CO: exchange of groups with methane; 28.5; 17.9
- OCC1NC1C(F)F + ClCl = OCC1NC1(Cl)C(F)F + Cl: chlorination of a saturated carbon; -111.2; -108.8
- OCC1NC1C(F)F + ClCl = OCC1(Cl)NC1C(F)F + Cl: chlorination of a saturated carbon; -119.5; -119.7
- OCC1NC1C(F)F + C = CC1NC1CO + FCF: exchange of groups with methane; 29.5; 22.4
- OCC1NC1C(F)F = O=CC1NC1C(F)F + [H][H]: loss of hydrogen from the alcohol; 75.3; 37.0
- OCC1NC1C(F)F = C=C1NC1C(F)F + O: loss of water; 82.4; 33.2
- COC(=O)C(N)C(N)=O + ClCl = COC(=O)C(N)(Cl)C(N)=O + Cl: chlorination of a saturated carbon; -112.3; -108.5
- COC(=O)C(N)C(N)=O + O = COC(=O)C(N)C(=O)O + N: hydrolysis of the C(=O)-N bond; 13.9; 15.3
- COC(=O)C(N)C(N)=O + C = COC(C)=O + NCC(N)=O: exchange of groups with methane; 11.2; -1.5
- COC(=O)C(N)C(N)=O + O = CO + NC(=O)C(N)C(=O)O: hydrolysis of the C(=O)-O bond; 3.8; 3.0
- COC(=O)C(N)C(N)=O + ClCl = NC(=O)C(N)C(=O)OCCl + Cl: chlorination of a saturated carbon; -117.6; -114.5
- COC(=O)C(N)C(N)=O + C = CC(N)C(N)=O + COC=O: exchange of groups with methane; 28.7; 20.0
- C#CC1=CC(=O)OC1=O + [H][H] = C#CC1CC(=O)OC1=O: hydrogenation of the C=C bond; -100.6; -65.3
- C#CC1=CC(=O)OC1=O + [H][H] = C=CC1=CC(=O)OC1=O: hydrogenation of the C#C bond to C=C; -190.1; -152.1
- C#CC1=CC(=O)OC1=O + O = C#CC1(O)CC(=O)OC1=O: addition of water to the C=C bond; -16.1; 30.3
- C#CC1=CC(=O)OC1=O + C = C#C + CC1=CC(=O)OC1=O: exchange of groups with methane; 11.4; 10.4
- C#CC1=CC(=O)OC1=O + Br = C#CC1(Br)CC(=O)OC1=O: addition of hydrogen bromide to the C=C bond; -24.9; 19.9
- C#CC1=CC(=O)OC1=O + Cl = C#CC1(Cl)CC(=O)OC1=O: addition of hydrogen chloride to the C=C bond; -12.8; 31.6
- C#CC1=CC(=O)OC1=O + O = C#CC1C(=O)OC(=O)C1O: addition of water to the C=C bond; -10.2; 35.8
- C#CC1=CC(=O)OC1=O + BrBr = C#CC1(Br)C(=O)OC(=O)C1Br: addition of bromine to the C=C bond; -47.0; 0.7
- CC[SiH2]CF + ClCl = FC[SiH2]CCCl + Cl: chlorination of a saturated carbon; -122.2; -118.3
- CC[SiH2]CF + ClCl = CC[SiH2]C(F)Cl + Cl: chlorination of a saturated carbon; -127.2; -123.7
- CC[SiH2]CF + C = CC + C[SiH2]CF: exchange of groups with methane; -1.2; -4.4